Acidities of CCC(=O)CCOC (computed, gas phase, 298.15 K, ±1.9 kJ/mol)

ion formed	atom	deprotonation enthalpy (kJ/mol)
CCC(=O)[CH-]COC	C	1506
C[CH-]C(=O)CCOC	C	1529